# Tautomeric equilibria, calculated (gas phase, 298.15 K, ±0.016 eV)

{"tautomer_a": "[N-]=[N+]=NCC(O)=NCCc1ccccc1", "tautomer_b": "[N-]=[N+]=NCC(=O)NCCc1ccccc1", "delta_h_a_to_b_ev": -0.632, "delta_g_a_to_b_ev": -0.652}
{"tautomer_a": "[N-]=[N+]=NC=C(O)NCCc1ccccc1", "tautomer_b": "[N-]=[N+]=NCC(=O)NCCc1ccccc1", "delta_h_a_to_b_ev": -0.943, "delta_g_a_to_b_ev": -0.939}
{"tautomer_a": "[N-]=[N+]=NCC(O)=NCS", "tautomer_b": "[N-]=[N+]=NCC(=O)NCS", "delta_h_a_to_b_ev": -0.635, "delta_g_a_to_b_ev": -0.662}
{"tautomer_a": "[N-]=[N+]=NC=C(O)NCS", "tautomer_b": "[N-]=[N+]=NCC(=O)NCS", "delta_h_a_to_b_ev": -0.918, "delta_g_a_to_b_ev": -0.929}
{"tautomer_a": "C=C(C)CC(O)=NO", "tautomer_b": "C=C(C)CC(=O)NO", "delta_h_a_to_b_ev": -0.091, "delta_g_a_to_b_ev": -0.087}
{"tautomer_a": "C=C(C)CC(O)N=O", "tautomer_b": "C=C(C)CC(=O)NO", "delta_h_a_to_b_ev": -1.111, "delta_g_a_to_b_ev": -1.113}
{"tautomer_a": "C=C(C)C=C(O)NO", "tautomer_b": "C=C(C)CC(=O)NO", "delta_h_a_to_b_ev": -0.840, "delta_g_a_to_b_ev": -0.854}
{"tautomer_a": "CC#CC=C(O)NO", "tautomer_b": "CC#CCC(=O)NO", "delta_h_a_to_b_ev": -0.715, "delta_g_a_to_b_ev": -0.721}
{"tautomer_a": "CC#CCC(O)N=O", "tautomer_b": "CC#CCC(=O)NO", "delta_h_a_to_b_ev": -1.119, "delta_g_a_to_b_ev": -1.105}
{"tautomer_a": "CC#CCC(O)=NO", "tautomer_b": "CC#CCC(=O)NO", "delta_h_a_to_b_ev": -0.178, "delta_g_a_to_b_ev": -0.177}